Proton affinities (calculated, gas phase, 298.15 K, ±0.02 eV)

CCCNS(=O)(=O)CC(=O)O:

ion formed	atom	proton affinity (eV)
CCCNS(=O)(=[OH+])CC(=O)O	O	8.566
CCCNS(=O)(=O)CC(O)=[OH+]	O	8.552

OCC([SiH3])Cc1ccc(C(F)(F)F)cc1:

ion formed	atom	proton affinity (eV)
[OH2+]CC([SiH3])Cc1ccc(C(F)(F)F)cc1	O	8.452

Cc1cccc(C=CCO)c1:

ion formed	atom	proton affinity (eV)
Cc1cccc(C=CC[OH2+])c1	O	8.483

CCc1cnccc1S:

ion formed	atom	proton affinity (eV)
CCc1c[nH+]ccc1S	N	9.929
CCc1cnccc1[SH2+]	S	7.901